Calculated conformers of C=C[C@H]1O[C@@H]1C(=C)C (gas phase, atoms numbered as in the SMILES, hydrogens last, ±0.1 kcal/mol)

conformer	shape	relative energy (kcal/mol)
1	C1-C2-C3-O4 -1°; O4-C5-C6-C7 1°	0.00
2	C1-C2-C3-O4 140°; O4-C5-C6-C7 -113°	1.16
3	C1-C2-C3-O4 0°; O4-C5-C6-C7 -113°	1.62
4	C1-C2-C3-O4 -109°; O4-C5-C6-C7 2°	2.00